Calculated reaction enthalpies from bond strengths (isolated molecules, 298.15 K, bond dissociation enthalpies in kcal/mol, machine-learned potential, ±0.5 kcal/mol):

CC1CCCCC1N(C)C + hydrogen fluoride (F) → CN(C)C1CCCCC1F + methane (C)
Broken: C-C in CC1CCCCC1N(C)C 88.7, F-H in hydrogen fluoride (F) 136.3
Formed: C-F in CN(C)C1CCCCC1F 114.4, C-H in methane (C) 104.7
ΔH = 225.0 - 219.1 = 5.9 kcal/mol